**Enthalpies of homolysis, computed (gas phase, 298.15 K, some bonds left out, ±0.8 kcal/mol)**

**CC(=O)Nc1ccc2cnc(O)nc2c1**

bond: radicals formed; enthalpy of homolysis (kcal/mol)
C-O: CC(=O)Nc1ccc2cn[c]nc2c1 + [OH] (hydroxyl radical); 117.8
C-H: CC(=O)Nc1[c]c2nc(O)ncc2cc1 + [H] (hydrogen atom); 115.7
C-H: CC(=O)Nc1[c]cc2cnc(O)nc2c1 + [H] (hydrogen atom); 113.7
C-H: CC(=O)Nc1c[c]c2cnc(O)nc2c1 + [H] (hydrogen atom); 113.1
C-N: CC([NH])=O + Oc1ncc2cc[c]cc2n1; 110.4
C-H: CC(=O)Nc1ccc2[c]nc(O)nc2c1 + [H] (hydrogen atom); 106.1
O-H: CC(=O)Nc1ccc2cnc([O])nc2c1 + [H] (hydrogen atom); 100.3
N-H: CC(=O)[N]c1ccc2cnc(O)nc2c1 + [H] (hydrogen atom); 98.2
C-H: [CH2]C(=O)Nc1ccc2cnc(O)nc2c1 + [H] (hydrogen atom); 98.1
C-C: [CH3] (methyl radical) + O=[C]Nc1ccc2cnc(O)nc2c1; 88.5
C-N: C[C]=O (acetyl radical) + [NH]c1ccc2cnc(O)nc2c1; 84.2

**CC(=O)Nc1cccc(C(N)=O)c1C(=O)NC1CCC1C(=O)O**

C-N: CC([NH])=O + NC(=O)c1ccc[c]c1C(=O)NC1CCC1C(=O)O; 114.8
N-H: CC(=O)Nc1cccc(C([NH])=O)c1C(=O)NC1CCC1C(=O)O + [H] (hydrogen atom); 114.6
C-H: CC(=O)Nc1cc[c]c(C(N)=O)c1C(=O)NC1CCC1C(=O)O + [H] (hydrogen atom); 114.6
C-H: CC(=O)Nc1[c]ccc(C(N)=O)c1C(=O)NC1CCC1C(=O)O + [H] (hydrogen atom); 113.1
C-O: CC(=O)Nc1cccc(C(N)=O)c1C(=O)NC1CCC1[C]=O + [OH] (hydroxyl radical); 112.9
C-H: CC(=O)Nc1c[c]cc(C(N)=O)c1C(=O)NC1CCC1C(=O)O + [H] (hydrogen atom); 112.9
O-H: CC(=O)Nc1cccc(C(N)=O)c1C(=O)NC1CCC1C([O])=O + [H] (hydrogen atom); 112.5
N-H: CC(=O)Nc1cccc(C(N)=O)c1C(=O)[N]C1CCC1C(=O)O + [H] (hydrogen atom); 109.3
C-N: CC(=O)Nc1cccc(C(N)=O)c1C([NH])=O + O=C(O)C1[CH]CC1; 103.8
C-C: CC(=O)Nc1[c]c(C(N)=O)ccc1 + O=[C]NC1CCC1C(=O)O; 103.7
C-N: CC(=O)Nc1cccc(C(N)=O)c1[C]=O + [NH]C1CCC1C(=O)O; 102.8
C-H: CC(=O)Nc1cccc(C(N)=O)c1C(=O)NC1C[CH]C1C(=O)O + [H] (hydrogen atom); 102.2
N-H: CC(=O)[N]c1cccc(C(N)=O)c1C(=O)NC1CCC1C(=O)O + [H] (hydrogen atom); 102.1
C-H: CC(=O)Nc1cccc(C(N)=O)c1C(=O)NC1[CH]CC1C(=O)O + [H] (hydrogen atom); 101.9
C-N: CC(=O)Nc1cccc([C]=O)c1C(=O)NC1CCC1C(=O)O + [NH2] (amino radical); 101.6
C-C: CC(=O)Nc1ccc[c]c1C(=O)NC1CCC1C(=O)O + N[C]=O; 99.3
C-H: CC(=O)Nc1cccc(C(N)=O)c1C(=O)NC1CC[C]1C(=O)O + [H] (hydrogen atom); 98.3
C-C: CC(=O)Nc1cccc(C(N)=O)c1C(=O)NC1[CH]CC1 + O=[C]O; 98.2
C-H: [CH2]C(=O)Nc1cccc(C(N)=O)c1C(=O)NC1CCC1C(=O)O + [H] (hydrogen atom); 97.8
C-H: CC(=O)Nc1cccc(C(N)=O)c1C(=O)N[C]1CCC1C(=O)O + [H] (hydrogen atom); 93.7
C-C: [CH3] (methyl radical) + NC(=O)c1cccc(N[C]=O)c1C(=O)NC1CCC1C(=O)O; 88.8
C-N: C[C]=O (acetyl radical) + [NH]c1cccc(C(N)=O)c1C(=O)NC1CCC1C(=O)O; 87.2

**CC(=O)Nc1cccc(CNC2CCCc3nnccc3C2)c1**

C-H: CC(=O)Nc1cc[c]c(CNC2CCCc3nnccc3C2)c1 + [H] (hydrogen atom); 114.0
C-H: CC(=O)Nc1[c]ccc(CNC2CCCc3nnccc3C2)c1 + [H] (hydrogen atom); 113.4
C-H: CC(=O)Nc1c[c]cc(CNC2CCCc3nnccc3C2)c1 + [H] (hydrogen atom); 112.6
C-H: CC(=O)Nc1cccc(CNC2CCCc3nnc[c]c3C2)c1 + [H] (hydrogen atom); 111.3
C-N: CC([NH])=O + [c]1cccc(CNC2CCCc3nnccc3C2)c1; 110.8
C-H: CC(=O)Nc1cccc(CNC2CCCc3nn[c]cc3C2)c1 + [H] (hydrogen atom); 108.8
C-H: [CH2]C(=O)Nc1cccc(CNC2CCCc3nnccc3C2)c1 + [H] (hydrogen atom); 99.1
C-H: CC(=O)Nc1cccc(CNC2[CH]CCc3nnccc3C2)c1 + [H] (hydrogen atom); 99.0
C-H: CC(=O)Nc1cccc(CNC2C[CH]Cc3nnccc3C2)c1 + [H] (hydrogen atom); 98.1
C-C: CC(=O)Nc1c[c]ccc1 + [CH2]NC1CCCc2nnccc2C1; 96.3
N-H: CC(=O)[N]c1cccc(CNC2CCCc3nnccc3C2)c1 + [H] (hydrogen atom); 95.5
N-H: CC(=O)Nc1cccc(C[N]C2CCCc3nnccc3C2)c1 + [H] (hydrogen atom); 95.4
C-H: CC(=O)Nc1cccc(CNC2CC[CH]c3nnccc3C2)c1 + [H] (hydrogen atom); 92.5
C-H: CC(=O)Nc1cccc(CNC2[CH]c3ccnnc3CCC2)c1 + [H] (hydrogen atom); 92.4
C-C: [CH3] (methyl radical) + O=[C]Nc1cccc(CNC2CCCc3nnccc3C2)c1; 88.8
C-H: CC(=O)Nc1cccc(CN[C]2CCCc3nnccc3C2)c1 + [H] (hydrogen atom); 87.5
C-N: CC(=O)Nc1cccc(C[NH])c1 + [CH]1CCCc2nnccc2C1; 84.7
C-N: C[C]=O (acetyl radical) + [NH]c1cccc(CNC2CCCc3nnccc3C2)c1; 83.8
C-H: CC(=O)Nc1cccc([CH]NC2CCCc3nnccc3C2)c1 + [H] (hydrogen atom); 80.6
C-N: [CH2]c1cccc(NC(C)=O)c1 + [NH]C1CCCc2nnccc2C1; 72.6

**CC(=O)Nc1cccc(CSc2cncc(SC3CC3)c2)n1**

C-H: CC(=O)Nc1[c]ccc(CSc2cncc(SC3CC3)c2)n1 + [H] (hydrogen atom); 114.6
C-H: CC(=O)Nc1cc[c]c(CSc2cncc(SC3CC3)c2)n1 + [H] (hydrogen atom); 114.6
C-H: CC(=O)Nc1cccc(CSc2[c]c(SC3CC3)cnc2)n1 + [H] (hydrogen atom); 112.6
C-H: CC(=O)Nc1c[c]cc(CSc2cncc(SC3CC3)c2)n1 + [H] (hydrogen atom); 112.5
C-N: CC([NH])=O + [c]1cccc(CSc2cncc(SC3CC3)c2)n1; 110.8
C-H: CC(=O)Nc1cccc(CSc2cncc(SC3[CH]C3)c2)n1 + [H] (hydrogen atom); 108.6
C-H: CC(=O)Nc1cccc(CSc2[c]ncc(SC3CC3)c2)n1 + [H] (hydrogen atom); 107.3
C-H: CC(=O)Nc1cccc(CSc2cn[c]c(SC3CC3)c2)n1 + [H] (hydrogen atom); 105.5
N-H: CC(=O)[N]c1cccc(CSc2cncc(SC3CC3)c2)n1 + [H] (hydrogen atom); 103.8
C-H: CC(=O)Nc1cccc(CSc2cncc(S[C]3CC3)c2)n1 + [H] (hydrogen atom); 101.3
C-H: [CH2]C(=O)Nc1cccc(CSc2cncc(SC3CC3)c2)n1 + [H] (hydrogen atom); 98.1
C-C: CC(=O)Nc1ccc[c]n1 + [CH2]Sc1cncc(SC2CC2)c1; 94.7
C-S: CC(=O)Nc1cccc(C[S])n1 + [c]1cncc(SC2CC2)c1; 89.8
C-C: [CH3] (methyl radical) + O=[C]Nc1cccc(CSc2cncc(SC3CC3)c2)n1; 89.4
C-N: C[C]=O (acetyl radical) + [NH]c1cccc(CSc2cncc(SC3CC3)c2)n1; 88.0
C-H: CC(=O)Nc1cccc([CH]Sc2cncc(SC3CC3)c2)n1 + [H] (hydrogen atom); 87.4
C-S: CC(=O)Nc1cccc(CSc2c[c]cnc2)n1 + [S]C1CC1; 85.1
C-S: CC(=O)Nc1cccc(CSc2cncc([S])c2)n1 + [CH]1CC1; 77.8
C-S: [CH2]c1cccc(NC(C)=O)n1 + [S]c1cncc(SC2CC2)c1; 58.3

**CC(=O)Nc1cccc2c(NS(=O)(=O)c3ccc[nH]3)cccc12**

C-H: CC(=O)Nc1cccc2c(NS(=O)(=O)c3[c]cc[nH]3)cccc12 + [H] (hydrogen atom); 120.8
C-H: CC(=O)Nc1cccc2c(NS(=O)(=O)c3cc[c][nH]3)cccc12 + [H] (hydrogen atom); 120.3
C-H: CC(=O)Nc1cccc2c(NS(=O)(=O)c3c[c]c[nH]3)cccc12 + [H] (hydrogen atom); 119.8
C-H: CC(=O)Nc1cccc2c(NS(=O)(=O)c3ccc[nH]3)[c]ccc12 + [H] (hydrogen atom); 115.6
C-H: CC(=O)Nc1[c]ccc2c(NS(=O)(=O)c3ccc[nH]3)cccc12 + [H] (hydrogen atom); 113.3
C-H: CC(=O)Nc1cccc2c(NS(=O)(=O)c3ccc[nH]3)c[c]cc12 + [H] (hydrogen atom); 113.1
C-H: CC(=O)Nc1c[c]cc2c(NS(=O)(=O)c3ccc[nH]3)cccc12 + [H] (hydrogen atom); 113.0
C-H: CC(=O)Nc1cc[c]c2c(NS(=O)(=O)c3ccc[nH]3)cccc12 + [H] (hydrogen atom); 112.2
C-H: CC(=O)Nc1cccc2c(NS(=O)(=O)c3ccc[nH]3)cc[c]c12 + [H] (hydrogen atom); 110.2
C-N: CC([NH])=O + O=S(=O)(Nc1cccc2[c]cccc12)c1ccc[nH]1; 108.7
C-N: CC(=O)Nc1cccc2[c]cccc12 + [NH]S(=O)(=O)c1ccc[nH]1; 105.3
N-H: CC(=O)Nc1cccc2c(NS(=O)(=O)C3=CC=C[N]3)cccc12 + [H] (hydrogen atom); 99.6
C-H: [CH2]C(=O)Nc1cccc2c(NS(=O)(=O)c3ccc[nH]3)cccc12 + [H] (hydrogen atom); 97.9
C-S: CC(=O)Nc1cccc2c(N[S](=O)=O)cccc12 + [c]1ccc[nH]1; 94.2
N-H: CC(=O)[N]c1cccc2c(NS(=O)(=O)c3ccc[nH]3)cccc12 + [H] (hydrogen atom); 91.3
N-H: CC(=O)Nc1cccc2c([N]S(=O)(=O)c3ccc[nH]3)cccc12 + [H] (hydrogen atom); 89.6
C-C: [CH3] (methyl radical) + O=[C]Nc1cccc2c(NS(=O)(=O)c3ccc[nH]3)cccc12; 88.2
C-N: C[C]=O (acetyl radical) + [NH]c1cccc2c(NS(=O)(=O)c3ccc[nH]3)cccc12; 79.6
N-S: CC(=O)Nc1cccc2c([NH])cccc12 + O=[S](=O)c1ccc[nH]1; 59.4

**CC(=O)Nc1ccncc1C(=O)OCCn1cc(S(N)(=O)=O)nn1**

C-H: CC(=O)Nc1ccncc1C(=O)OCCn1[c]c(S(N)(=O)=O)nn1 + [H] (hydrogen atom); 122.4
C-N: CC([NH])=O + NS(=O)(=O)c1cn(CCOC(=O)c2[c]ccnc2)nn1; 114.8
C-H: CC(=O)Nc1[c]cncc1C(=O)OCCn1cc(S(N)(=O)=O)nn1 + [H] (hydrogen atom); 113.6
C-C: CC(=O)Nc1[c]cncc1 + NS(=O)(=O)c1cn(CCO[C]=O)nn1; 112.1
C-H: CC(=O)Nc1c[c]ncc1C(=O)OCCn1cc(S(N)(=O)=O)nn1 + [H] (hydrogen atom); 108.3
N-H: CC(=O)Nc1ccncc1C(=O)OCCn1cc(S([NH])(=O)=O)nn1 + [H] (hydrogen atom); 107.7
C-H: CC(=O)Nc1ccn[c]c1C(=O)OCCn1cc(S(N)(=O)=O)nn1 + [H] (hydrogen atom); 106.1
N-H: CC(=O)[N]c1ccncc1C(=O)OCCn1cc(S(N)(=O)=O)nn1 + [H] (hydrogen atom); 105.5
C-O: CC(=O)Nc1ccncc1[C]=O + NS(=O)(=O)c1cn(CC[O])nn1; 100.3
C-H: CC(=O)Nc1ccncc1C(=O)O[CH]Cn1cc(S(N)(=O)=O)nn1 + [H] (hydrogen atom); 99.0
C-N: [CH2]COC(=O)c1cnccc1NC(C)=O + NS(=O)(=O)C1=C[N]N=N1; 98.0
C-H: [CH2]C(=O)Nc1ccncc1C(=O)OCCn1cc(S(N)(=O)=O)nn1 + [H] (hydrogen atom); 97.8
C-H: CC(=O)Nc1ccncc1C(=O)OC[CH]n1cc(S(N)(=O)=O)nn1 + [H] (hydrogen atom); 95.4
C-O: CC(=O)Nc1ccncc1C([O])=O + [CH2]Cn1cc(S(N)(=O)=O)nn1; 91.7
C-N: C[C]=O (acetyl radical) + [NH]c1ccncc1C(=O)OCCn1cc(S(N)(=O)=O)nn1; 91.2
C-C: [CH3] (methyl radical) + NS(=O)(=O)c1cn(CCOC(=O)c2cnccc2N[C]=O)nn1; 90.3
C-S: CC(=O)Nc1ccncc1C(=O)OCCn1c[c]nn1 + N[S](=O)=O; 88.7
C-C: [CH2]OC(=O)c1cnccc1NC(C)=O + [CH2]n1cc(S(N)(=O)=O)nn1; 84.6
N-S: CC(=O)Nc1ccncc1C(=O)OCCn1cc([S](=O)=O)nn1 + [NH2] (amino radical); 79.4

**CC(=O)Nc1ccns1**

C-H: CC(=O)Nc1[c]cns1 + [H] (hydrogen atom); 116.7
C-N: CC([NH])=O + [c]1ccns1; 113.9
C-H: CC(=O)Nc1c[c]ns1 + [H] (hydrogen atom); 110.1
C-H: [CH2]C(=O)Nc1ccns1 + [H] (hydrogen atom); 97.8
N-H: CC(=O)[N]c1ccns1 + [H] (hydrogen atom); 92.7
C-C: [CH3] (methyl radical) + O=[C]Nc1ccns1; 91.2
C-N: C[C]=O (acetyl radical) + [NH]c1ccns1; 81.9